# Geometry (calculated, isolated molecules, Å, at the energy minimum)

16
C7H7FO
C -2.4475 0.7373 -1.9294
H 1.2341 -0.5996 2.6404
H -3.3844 0.1839 -1.9185
F 2.1890 -2.1578 0.8640
H -1.8639 0.4051 -2.7855
H 1.9494 0.9458 -0.3639
C -0.4271 0.1472 1.5815
H 0.8032 -1.2797 -0.3033
O 3.6497 -0.0961 -0.0350
C 1.4961 -1.0295 0.5052
C -1.1175 0.3456 0.3501
H -0.8925 0.5414 2.4750
C 2.4558 0.0285 -0.0142
H -2.6776 1.7929 -2.0607
C -1.7144 0.5245 -0.6865
C 0.7477 -0.4894 1.6808

Structure: CC#C/C=C\[C@H](F)C=O